Calculated enthalpies of isomers (isolated molecules, 298.15 K)

C6H10F3NO2S (±0.2 kcal/mol):

isomer: ΔH relative to the lowest isomer listed (kcal/mol)
CO/C(CC(F)(F)F)=N/C[S@](C)=O: 0.0
CO/C(CC(F)(F)F)=N\C[S@](C)=O: 4.9

C9H13BrO (±0.2 kcal/mol):

C=C[C@H](Br)C[C@@H](C=C)[C@@H]1CO1: 0.0
C=C[C@H](Br)C[C@H](C=C)[C@H]1CO1: 0.1
C=C[C@H](Br)C[C@@H](C=C)[C@H]1CO1: 0.5
C=C[C@H](Br)C[C@H](C=C)[C@@H]1CO1: 0.7

C5H6N2 (±0.17 kcal/mol):

C#C/N=C/C=C\N: 0.0
C#C/N=C/C=C/N: 4.2
C#C/N=C\C=C\N: 4.4
C#C/N=C\C=C/N: 6.5

C11H9BrN2O2S (±0.7 kcal/mol):

O=S(=O)(Nc1cncc(Br)c1)c1ccccc1: 0.0
O=S(=O)(Nc1cccc(Br)c1)c1ccncc1: 0.7

C4H8BF3O3 (±0.5 kcal/mol):

OB(O)CCCOC(F)(F)F: 0.0
OC[C@H](CB(O)O)C(F)(F)F: 0.2

C6H12F2N4Si (±0.6 kcal/mol):

C[Si](C)(C)n1c(N)nnc1C(F)F: 0.0
Cc1nnn([Si](C)(C)CC(F)F)n1: 14.5

C7H16N2OSSi (±0.2 kcal/mol):

C[S@](=O)[C@](N)(C#N)C[Si](C)(C)C: 0.0
C[S@](=O)[C@@](N)(C#N)C[Si](C)(C)C: 0.6

C13H13F3 (±0.3 kcal/mol):

FC(F)(F)C/C=C/c1cccc(C2CC2)c1: 0.0
FC(F)(F)C/C=C\c1cccc(C2CC2)c1: 1.1